## Bond strengths of C=Cc1cscc1CO (calculated, isolated molecules, 298.15 K, ±2 kJ/mol)

bond: radicals formed | bond dissociation enthalpy (kJ/mol)
- C-O: [CH2]c1cscc1C=C + hydroxyl radical, [OH] | 344.2
- C-H: C=Cc1cscc1[CH]O + hydrogen atom, [H] | 354.8
- C-C: C=Cc1[c]csc1 + [CH2]O | 422.8
- C-H: C=[C]c1cscc1CO + hydrogen atom, [H] | 430.7
- O-H: C=Cc1cscc1C[O] + hydrogen atom, [H] | 444.7
- C-H: [CH]=Cc1cscc1CO + hydrogen atom, [H] | 465.9
- C-H: C=Cc1[c]scc1CO + hydrogen atom, [H] | 491.6
- C-H: C=Cc1cs[c]c1CO + hydrogen atom, [H] | 492.0
- C-C: vinyl radical, [CH]=C + OCc1[c]csc1 | 498.1